Computed conformers of C/C(=N\c1ccco1)c1cnnc2c1CC2 (gas phase, atoms numbered as in the SMILES, hydrogens last, ±0.004 eV)

| conformer | shape | relative energy (eV) |
| --- | --- | --- |
| 1 | C2-N3-C4-C5 -177°; C1-C2-C9-C10 178° | 0.000 |
| 2 | C2-N3-C4-C5 -173°; C1-C2-C9-C10 -11° | 0.010 |
| 3 | C2-N3-C4-C5 -16°; C1-C2-C9-C10 -177° | 0.030 |